Electron affinities of radicals (calculated, isolated molecules, 298.15 K, ±0.02 eV)

| radical | anion | electron affinity (eV) |
| --- | --- | --- |
| [NH]Cc1c[nH]cc1Br | [NH-]Cc1c[nH]cc1Br | 0.768 |
| NCC1=C[N]C=C1Br | NCc1c[n-]cc1Br | 2.690 |
| COCC[N]C(=O)CC(=O)OC | COCC[N-]C(=O)CC(=O)OC | 3.032 |
| COCCNC(=O)[CH]C(=O)OC | COCCNC(=O)[CH-]C(=O)OC | 2.685 |
| O=C([CH]c1ccc([N+](=O)[O-])cc1)N=CC(F)F | O=C([CH-]c1ccc([N+](=O)[O-])cc1)N=CC(F)F | 3.291 |
| CCOCOCCC[O] | CCOCOCCC[O-] | 1.849 |